Conformers of C[Si](C)(C)[C@@H]1CC[C@@H](C(=O)O)CC1 (calculated, isolated molecules, atoms numbered as in the SMILES, hydrogens last, ±0.4 kJ/mol):

conformer: shape | relative energy (kJ/mol)
1: C1-Si2-C5-C6 59°; C7-C8-C9-O10 18°; C8-C9-O11-H29 -178°; Si2 on C5 equatorial; C9 on C8 equatorial | 0.0
2: C1-Si2-C5-C6 -177°; C7-C8-C9-O10 -119°; C8-C9-O11-H29 180°; Si2 on C5 equatorial; C9 on C8 equatorial | 2.5
3: C1-Si2-C5-C6 176°; C7-C8-C9-O10 -9°; C8-C9-O11-H29 178°; Si2 on C5 axial; C9 on C8 axial | 12.5
4: C1-Si2-C5-C6 63°; C7-C8-C9-O10 20°; C8-C9-O11-H29 2°; Si2 on C5 equatorial; C9 on C8 equatorial | 20.5